Isomers (computed, isolated molecules, 298.15 K):

C9H19NO2 (±0.9 kJ/mol)

| isomer | relative enthalpy (kJ/mol) |
| --- | --- |
| COCC/N=C(\CC(C)C)OC | 0.0 |
| COCC/N=C(/CC(C)C)OC | 21.4 |

C6H9NO3S (±0.9 kJ/mol)

| isomer | relative enthalpy (kJ/mol) |
| --- | --- |
| CS(=O)(=O)[C@H]1C[C@H](C#N)CO1 | 0.0 |
| CS(=O)(=O)[C@H]1C[C@@H](C#N)CO1 | 2.6 |

C13H19F4N3O2 (±1.3 kJ/mol)

| isomer | relative enthalpy (kJ/mol) |
| --- | --- |
| CC(=O)CN(C[C@H](C)[C@H](C)Oc1cn[nH]c1)[C@@H](F)C(F)(F)F | 0.0 |
| CC(=O)CN(C[C@H](C)[C@@H](C)Oc1cn[nH]c1)[C@@H](F)C(F)(F)F | 7.4 |
| CC(=O)CN(C[C@H](C)[C@H](C)Oc1cn[nH]c1)[C@H](F)C(F)(F)F | 10.0 |
| CC(=O)CN(C[C@H](C)[C@@H](C)Oc1cn[nH]c1)[C@H](F)C(F)(F)F | 5.1 |

C9H10N4O2 (±3 kJ/mol)

| isomer | relative enthalpy (kJ/mol) |
| --- | --- |
| NC(=O)c1nc(C#C[C@H]2CCOC2)n[nH]1 | 217.8 |
| CC(=O)Nc1c(CO)ccc2[nH]nnc12 | 92.9 |
| CN(C)c1nc2c(C(=O)O)nccc2[nH]1 | 0.0 |